Proton affinities (calculated, gas phase, 298.15 K, ±2 kJ/mol)

**COCC(C)(C)F**

| ion formed | atom | proton affinity (kJ/mol) |
| --- | --- | --- |
| C[OH+]CC(C)(C)F | O | 817 |

**C=CC1=CC1CC(=O)O**

| ion formed | atom | proton affinity (kJ/mol) |
| --- | --- | --- |
| C=CC1=CC1CC(O)=[OH+] | O | 831 |

**CCN1CC(S)CC1=O**

| ion formed | atom | proton affinity (kJ/mol) |
| --- | --- | --- |
| CCN1CC(S)CC1=[OH+] | O | 907 |
| CCN1CC([SH2+])CC1=O | S | 785 |

**CP(C)(=O)C[SiH3]**

| ion formed | atom | proton affinity (kJ/mol) |
| --- | --- | --- |
| CP(C)(=[OH+])C[SiH3] | O | 925 |

**Cc1ncccc1Cl**

| ion formed | atom | proton affinity (kJ/mol) |
| --- | --- | --- |
| Cc1[nH+]cccc1Cl | N | 926 |

**C1CCC(C2CO2)CC1 (oxiranylcyclohexane)**

| ion formed | atom | proton affinity (kJ/mol) |
| --- | --- | --- |
| C1CCC(C2C[OH+]2)CC1 | O | 818 |

**CCN1CCC(F)CC1**

| ion formed | atom | proton affinity (kJ/mol) |
| --- | --- | --- |
| CC[NH+]1CCC(F)CC1 | N | 965 |